## Isomers, computed (isolated molecules, 298.15 K)

### C4H6ClNO2 (±0.4 kcal/mol)

isomer,enthalpy above the lowest of these (kcal/mol)
CC(=O)OCC(=N)Cl,5.6
N=C(CCl)CC(=O)O,0.0
O=CCC(=O)NCCl,4.4

### C11H18OS (±0.2 kcal/mol)

isomer,enthalpy above the lowest of these (kcal/mol)
O[C@@H]1CC[C@@H]2SCC[C@H]3C[C@@H]3[C@@H]2C1,6.4
O[C@@H]1CC[C@@H]2SCC[C@H]3C[C@@H]3[C@H]2C1,5.0
O[C@@H]1CC[C@@H]2SCC[C@@H]3C[C@@H]3[C@@H]2C1,6.6
O[C@@H]1CC[C@@H]2SCC[C@@H]3C[C@@H]3[C@H]2C1,0.0

### C6H8BrClS (±0.19 kcal/mol)

isomer,enthalpy above the lowest of these (kcal/mol)
C=C[C@@H](CCl)S/C=C\Br,0.0
C=C[C@@H](CCl)S/C=C/Br,1.0

### C11H15NO (±0.6 kcal/mol)

isomer,enthalpy above the lowest of these (kcal/mol)
NC[C@@H]1CO[C@@H](c2ccccc2)C1,7.1
N[C@@H]1CO[C@H](Cc2ccccc2)C1,3.4
N[C@@H]1C[C@@H](Cc2ccccc2)CO1,0.0
N#CC[C@@H]1CC[C@H](C2CCC2)C1=O,16.9

### C6H10O2S2 (±0.5 kcal/mol)

isomer,enthalpy above the lowest of these (kcal/mol)
C=CCS/C=C/S(C)(=O)=O,39.8
CS[C@@H]1C[C@@H](SC)C(=O)O1,0.0

### C5H8O4S (±0.2 kcal/mol)

isomer,enthalpy above the lowest of these (kcal/mol)
C[S@@](=O)COC(=O)/C=C/O,6.4
C[S@@](=O)COC(=O)/C=C\O,0.0

### C12H17BN4O5 (±0.3 kcal/mol)

isomer,enthalpy above the lowest of these (kcal/mol)
Cc1ccncc1B(O)OC(=O)N[C@@H]1CCNC[C@@H]1[N+](=O)[O-],0.0
Cc1ccncc1B(O)OC(=O)N[C@@H]1CCNC[C@H]1[N+](=O)[O-],1.0

### C14H20F2N2O2S (±0.9 kcal/mol)

isomer,enthalpy above the lowest of these (kcal/mol)
CC(C)(C)CS(=O)(=O)c1nc2c(nc1C(F)F)CCCC2,0.0
CCOc1c[nH]c(CC(=O)[C@@H]2NC[C@H](C(F)F)C[C@@H]2S)c1,8.5